Computed proton affinities (gas phase, 298.15 K, ±0.4 kcal/mol):

OCC(F)Cl:

ion formed	atom	proton affinity (kcal/mol)
[OH2+]CC(F)Cl	O	176.7

O=C[SiH2]C[N+](=O)[O-]:

ion formed	atom	proton affinity (kcal/mol)
O=[N+]([O-])C[SiH2]C=[OH+]	O	192.9

Nc1ccc(S)[nH]1:

ion formed	atom	proton affinity (kcal/mol)
[NH3+]c1ccc(S)[nH]1	N	204.2
Nc1ccc([SH2+])[nH]1	S	193.2

C=CCOC=CSC:

ion formed	atom	proton affinity (kcal/mol)
C=CCOC=C[SH+]C	S	207.1
C=CC[OH+]C=CSC	O	196.5

CC(S)CC#N:

ion formed	atom	proton affinity (kcal/mol)
CC(S)CC#[NH+]	N	190.3
CC([SH2+])CC#N	S	184.4

O=[N+]([O-])c1csc(O)n1:

ion formed	atom	proton affinity (kcal/mol)
O=[N+]([O-])c1csc(O)[nH+]1	N	200.0
O=[N+]([O-])c1csc([OH2+])n1	O	151.9

CN(C)CC(O)CS:

ion formed	atom	proton affinity (kcal/mol)
C[NH+](C)CC(O)CS	N	231.6
CN(C)CC(O)C[SH2+]	S	198.2